Bond dissociation enthalpies (calculated, gas phase, 298.15 K, machine-learned potential, ±0.02 eV)

**ClC1=NNCC1**

{"bond": "C-Cl", "radicals_formed": "[Cl] (chlorine atom) + [C]1=NNCC1", "bond_dissociation_enthalpy_ev": 4.170}
{"bond": "N-H", "radicals_formed": "ClC1=N[N]CC1 + [H] (hydrogen atom)", "bond_dissociation_enthalpy_ev": 3.720}
{"bond": "C-H", "radicals_formed": "ClC1=NN[CH]C1 + [H] (hydrogen atom)", "bond_dissociation_enthalpy_ev": 3.917}
{"bond": "C-H", "radicals_formed": "ClC1=NNC[CH]1 + [H] (hydrogen atom)", "bond_dissociation_enthalpy_ev": 3.583}

**CS(=O)CC=O**

{"bond": "C-S", "radicals_formed": "[CH3] (methyl radical) + O=CC[S]=O", "bond_dissociation_enthalpy_ev": 2.376}
{"bond": "C-S", "radicals_formed": "C[S]=O + [CH2]C=O", "bond_dissociation_enthalpy_ev": 1.947}
{"bond": "C-C", "radicals_formed": "[CH2]S(C)=O + [CH]=O (formyl radical)", "bond_dissociation_enthalpy_ev": 3.522}
{"bond": "C-H", "radicals_formed": "[CH2]S(=O)CC=O + [H] (hydrogen atom)", "bond_dissociation_enthalpy_ev": 4.398}
{"bond": "C-H", "radicals_formed": "CS(=O)[CH]C=O + [H] (hydrogen atom)", "bond_dissociation_enthalpy_ev": 3.990}
{"bond": "C-H", "radicals_formed": "CS(=O)C[C]=O + [H] (hydrogen atom)", "bond_dissociation_enthalpy_ev": 3.871}

**NCc1ncncn1**

{"bond": "C-N", "radicals_formed": "[NH2] (amino radical) + [CH2]c1ncncn1", "bond_dissociation_enthalpy_ev": 3.343}
{"bond": "C-C", "radicals_formed": "[CH2]N + [c]1ncncn1", "bond_dissociation_enthalpy_ev": 4.120}
{"bond": "N-H", "radicals_formed": "[NH]Cc1ncncn1 + [H] (hydrogen atom)", "bond_dissociation_enthalpy_ev": 4.356}
{"bond": "C-H", "radicals_formed": "N[CH]c1ncncn1 + [H] (hydrogen atom)", "bond_dissociation_enthalpy_ev": 3.232}
{"bond": "C-H", "radicals_formed": "NCc1n[c]ncn1 + [H] (hydrogen atom)", "bond_dissociation_enthalpy_ev": 4.671}

**CC(=O)CNCCN**

{"bond": "C-C", "radicals_formed": "[CH3] (methyl radical) + NCCNC[C]=O", "bond_dissociation_enthalpy_ev": 3.608}
{"bond": "C-C", "radicals_formed": "C[C]=O (acetyl radical) + [CH2]NCCN", "bond_dissociation_enthalpy_ev": 3.272}
{"bond": "C-N", "radicals_formed": "[CH2]C(C)=O + [NH]CCN", "bond_dissociation_enthalpy_ev": 3.336}
{"bond": "C-N", "radicals_formed": "CC(=O)C[NH] + [CH2]CN", "bond_dissociation_enthalpy_ev": 3.636}
{"bond": "C-C", "radicals_formed": "[CH2]NCC(C)=O + [CH2]N", "bond_dissociation_enthalpy_ev": 3.265}
{"bond": "C-N", "radicals_formed": "[CH2]CNCC(C)=O + [NH2] (amino radical)", "bond_dissociation_enthalpy_ev": 3.756}
{"bond": "C-H", "radicals_formed": "[CH2]C(=O)CNCCN + [H] (hydrogen atom)", "bond_dissociation_enthalpy_ev": 4.165}
{"bond": "C-H", "radicals_formed": "CC(=O)[CH]NCCN + [H] (hydrogen atom)", "bond_dissociation_enthalpy_ev": 3.244}
{"bond": "N-H", "radicals_formed": "CC(=O)C[N]CCN + [H] (hydrogen atom)", "bond_dissociation_enthalpy_ev": 4.145}
{"bond": "C-H", "radicals_formed": "CC(=O)CN[CH]CN + [H] (hydrogen atom)", "bond_dissociation_enthalpy_ev": 3.961}
{"bond": "C-H", "radicals_formed": "CC(=O)CNC[CH]N + [H] (hydrogen atom)", "bond_dissociation_enthalpy_ev": 3.926}
{"bond": "N-H", "radicals_formed": "CC(=O)CNCC[NH] + [H] (hydrogen atom)", "bond_dissociation_enthalpy_ev": 4.356}

**Fc1ccc(Cl)s1**

{"bond": "C-F", "radicals_formed": "[F] (fluorine atom) + Clc1cc[c]s1", "bond_dissociation_enthalpy_ev": 5.354}
{"bond": "C-Cl", "radicals_formed": "Fc1cc[c]s1 + [Cl] (chlorine atom)", "bond_dissociation_enthalpy_ev": 4.228}
{"bond": "C-H", "radicals_formed": "Fc1[c]cc(Cl)s1 + [H] (hydrogen atom)", "bond_dissociation_enthalpy_ev": 5.109}
{"bond": "C-H", "radicals_formed": "Fc1c[c]c(Cl)s1 + [H] (hydrogen atom)", "bond_dissociation_enthalpy_ev": 5.078}

**CCC(=O)OCC(C)C**

{"bond": "C-C", "radicals_formed": "[CH3] (methyl radical) + [CH2]C(=O)OCC(C)C", "bond_dissociation_enthalpy_ev": 3.756}
{"bond": "C-C", "radicals_formed": "[CH2]C (ethyl radical) + CC(C)CO[C]=O", "bond_dissociation_enthalpy_ev": 4.035}
{"bond": "C-O", "radicals_formed": "CC[C]=O + CC(C)C[O]", "bond_dissociation_enthalpy_ev": 4.328}
{"bond": "C-O", "radicals_formed": "CCC([O])=O + [CH2]C(C)C", "bond_dissociation_enthalpy_ev": 3.903}
{"bond": "C-C", "radicals_formed": "[CH2]OC(=O)CC + C[CH]C (isopropyl radical)", "bond_dissociation_enthalpy_ev": 3.825}
{"bond": "C-C", "radicals_formed": "C[CH]COC(=O)CC + [CH3] (methyl radical)", "bond_dissociation_enthalpy_ev": 3.869}
{"bond": "C-H", "radicals_formed": "[CH2]CC(=O)OCC(C)C + [H] (hydrogen atom)", "bond_dissociation_enthalpy_ev": 4.413}
{"bond": "C-H", "radicals_formed": "C[CH]C(=O)OCC(C)C + [H] (hydrogen atom)", "bond_dissociation_enthalpy_ev": 4.057}
{"bond": "C-H", "radicals_formed": "CCC(=O)O[CH]C(C)C + [H] (hydrogen atom)", "bond_dissociation_enthalpy_ev": 4.264}
{"bond": "C-H", "radicals_formed": "CCC(=O)OC[C](C)C + [H] (hydrogen atom)", "bond_dissociation_enthalpy_ev": 4.211}
{"bond": "C-H", "radicals_formed": "[CH2]C(C)COC(=O)CC + [H] (hydrogen atom)", "bond_dissociation_enthalpy_ev": 4.417}

**FC(F)C(=S)CCl**

{"bond": "C-F", "radicals_formed": "[F] (fluorine atom) + F[CH]C(=S)CCl", "bond_dissociation_enthalpy_ev": 4.100}
{"bond": "C-C", "radicals_formed": "F[CH]F + S=[C]CCl", "bond_dissociation_enthalpy_ev": 3.612}
{"bond": "C-C", "radicals_formed": "FC(F)[C]=S + [CH2]Cl", "bond_dissociation_enthalpy_ev": 3.532}
{"bond": "C-Cl", "radicals_formed": "[CH2]C(=S)C(F)F + [Cl] (chlorine atom)", "bond_dissociation_enthalpy_ev": 2.628}
{"bond": "C-H", "radicals_formed": "F[C](F)C(=S)CCl + [H] (hydrogen atom)", "bond_dissociation_enthalpy_ev": 3.478}
{"bond": "C-H", "radicals_formed": "FC(F)C(=S)[CH]Cl + [H] (hydrogen atom)", "bond_dissociation_enthalpy_ev": 3.387}

**CC(=O)C(O)C(C)=O**

{"bond": "C-C", "radicals_formed": "[CH3] (methyl radical) + CC(=O)C(O)[C]=O", "bond_dissociation_enthalpy_ev": 3.773}
{"bond": "C-C", "radicals_formed": "C[C]=O (acetyl radical) + CC(=O)[CH]O", "bond_dissociation_enthalpy_ev": 2.822}
{"bond": "C-O", "radicals_formed": "CC(=O)[CH]C(C)=O + [OH] (hydroxyl radical)", "bond_dissociation_enthalpy_ev": 3.867}
{"bond": "C-H", "radicals_formed": "[CH2]C(=O)C(O)C(C)=O + [H] (hydrogen atom)", "bond_dissociation_enthalpy_ev": 4.156}
{"bond": "C-H", "radicals_formed": "CC(=O)[C](O)C(C)=O + [H] (hydrogen atom)", "bond_dissociation_enthalpy_ev": 3.313}
{"bond": "O-H", "radicals_formed": "CC(=O)C([O])C(C)=O + [H] (hydrogen atom)", "bond_dissociation_enthalpy_ev": 4.691}